Bond strengths of COCCC=NO (calculated, isolated molecules, 298.15 K, machine-learned potential, ±0.4 kcal/mol):

bond: radicals formed | bond dissociation enthalpy (kcal/mol)
C-O: [CH3] + [O]CCC=NO | 84.4
C-O: C[O] + [CH2]CC=NO | 86.3
C-C: [CH2]OC + [CH2]C=NO | 72.4
C-C: [CH2]COC + [CH]=NO | 97.8
N-O: COCCC=[N] + [OH] | 61.5
C-H: [CH2]OCCC=NO + [H] | 96.6
C-H: CO[CH]CC=NO + [H] | 95.2
C-H: COC[CH]C=NO + [H] | 86.4
C-H: COCC[C]=NO + [H] | 104.3
O-H: COCCC=N[O] + [H] | 84.3